## Calculated conformers of NC(=O)C1C=CNC=C1 (gas phase, atoms numbered as in the SMILES, hydrogens last, ±0.004 eV)

conformer: shape, ΔE (eV)
1: H10-N1-C2-O3 4°; N1-C2-C4-C5 97°, 0.000
2: H10-N1-C2-O3 7°; N1-C2-C4-C5 164°, 0.122